## Electron affinities of radicals (computed, gas phase, 298.15 K, ±2 kJ/mol)

radical	anion	electron affinity (kJ/mol)
[CH2]C(=O)ONc1ncc[nH]1	[CH2-]C(=O)ONc1ncc[nH]1	240
CC(=O)O[N]c1ncc[nH]1	CC(=O)O[N-]c1ncc[nH]1	191
CC(=O)ONC1=NC=C[N]1	CC(=O)ONc1ncc[n-]1	264